Calculated positions (Å), displacements from the relaxed shape (Å), forces (eV/Å, ±0.009) and work on the way back, half of force times distance (eV), a distorted molecule. Atoms in the order of the SMILES, hydrogens last

C[Si](C)(C)CC(=O)C(=O)Cc1ccco1

| atom | x (Å) | y (Å) | z (Å) | dx (Å) | dy (Å) | dz (Å) | Fx (eV/Å) | Fy (eV/Å) | Fz (eV/Å) | work (eV) |
| --- | --- | --- | --- | --- | --- | --- | --- | --- | --- | --- |
| C1 | 0.247 | -0.201 | -1.829 | 0.062 | 0.081 | -0.054 | -1.034 | -6.106 | 3.502 | 0.374 |
| Si2 | 1.758 | 0.031 | -0.807 | 0.033 | 0.047 | -0.046 | -0.487 | 0.028 | 0.740 | 0.024 |
| C3 | 1.921 | -1.391 | 0.389 | -0.056 | 0.041 | -0.033 | 2.777 | -0.454 | -0.322 | 0.082 |
| C4 | 3.250 | 0.147 | -1.945 | 0.039 | -0.065 | -0.081 | -1.141 | 3.872 | 3.171 | 0.277 |
| C5 | 1.478 | 1.691 | 0.284 | -0.076 | 0.106 | 0.027 | 3.880 | -1.969 | -0.562 | 0.259 |
| C6 | 0.363 | 1.494 | 1.143 | -0.016 | -0.034 | -0.008 | -0.668 | 0.562 | 1.631 | 0.011 |
| O7 | 0.358 | 1.111 | 2.315 | -0.034 | -0.014 | 0.017 | 0.210 | 0.019 | -1.163 | 0.014 |
| C8 | -0.945 | 1.984 | 0.550 | 0.021 | -0.017 | -0.011 | -2.048 | -2.654 | 3.385 | 0.018 |
| O9 | -1.043 | 2.719 | -0.339 | -0.049 | 0.013 | 0.080 | 0.667 | 3.072 | -3.883 | 0.152 |
| C10 | -2.235 | 1.510 | 1.228 | -0.031 | -0.004 | -0.059 | 3.843 | -1.981 | 3.620 | 0.162 |
| C11 | -2.424 | 0.074 | 0.964 | -0.026 | 0.009 | -0.039 | 1.150 | -1.913 | 1.291 | 0.049 |
| C12 | -1.883 | -1.120 | 1.600 | 0.043 | -0.049 | 0.022 | -3.054 | 3.146 | -3.742 | 0.184 |
| C13 | -2.434 | -2.183 | 0.761 | -0.018 | -0.026 | -0.022 | 1.769 | 0.811 | 2.224 | 0.051 |
| C14 | -3.125 | -1.620 | -0.206 | 0.016 | -0.025 | 0.008 | -1.339 | 2.489 | -1.645 | 0.048 |
| O15 | -3.167 | -0.161 | -0.155 | -0.028 | 0.078 | -0.054 | 1.053 | -3.723 | 1.397 | 0.198 |
| H16 | -0.682 | -0.522 | -1.137 | -0.008 | -0.003 | 0.009 | 1.946 | 0.948 | -1.316 | 0.015 |
| H17 | -0.011 | 0.572 | -2.366 | 0.052 | -0.029 | 0.000 | -1.472 | 4.095 | -2.946 | 0.098 |
| H18 | 0.334 | -1.125 | -2.480 | 0.007 | -0.005 | -0.020 | 0.153 | 1.082 | 0.488 | 0.007 |
| H19 | 2.851 | -1.268 | 1.034 | -0.007 | 0.012 | -0.011 | -0.938 | -0.025 | -0.777 | -0.007 |
| H20 | 2.080 | -2.353 | -0.143 | -0.023 | 0.018 | -0.023 | -0.042 | 0.568 | 0.032 | -0.005 |
| H21 | 1.153 | -1.581 | 1.071 | 0.039 | -0.043 | -0.011 | -1.524 | 0.104 | 0.935 | 0.037 |
| H22 | 3.041 | 1.035 | -2.541 | -0.028 | -0.015 | 0.007 | 0.298 | -0.244 | -0.450 | 0.004 |
| H23 | 3.357 | -0.708 | -2.451 | -0.026 | -0.026 | 0.013 | 0.536 | -3.025 | -2.126 | -0.019 |
| H24 | 4.096 | 0.374 | -1.299 | -0.017 | -0.028 | -0.018 | 0.344 | -0.143 | -0.247 | -0.001 |
| H25 | 1.437 | 2.457 | -0.459 | -0.017 | 0.045 | -0.013 | -0.498 | 0.665 | -0.193 | -0.020 |
| H26 | 2.481 | 1.725 | 0.828 | 0.023 | 0.034 | -0.028 | -1.384 | 0.128 | -0.404 | 0.008 |
| H27 | -3.018 | 2.066 | 0.952 | 0.041 | -0.020 | 0.017 | -2.795 | 2.058 | -1.315 | 0.089 |
| H28 | -2.076 | 1.617 | 2.350 | -0.011 | -0.035 | -0.006 | -0.216 | -0.044 | -1.291 | -0.006 |
| H29 | -1.287 | -1.068 | 2.458 | 0.015 | 0.048 | 0.005 | 0.678 | -0.312 | 0.938 | 0.000 |
| H30 | -2.224 | -3.208 | 0.952 | 0.029 | 0.002 | 0.015 | -0.234 | -0.590 | -0.285 | 0.006 |
| H31 | -3.700 | -1.991 | -1.003 | 0.002 | 0.005 | 0.034 | -0.431 | -0.462 | -0.688 | 0.013 |

Sum of the work: 2.120 eV. Energy above the relaxed shape: 2.136 eV